Computed bond dissociation enthalpy by substituent (gas phase, 298.15 K, from a machine-learned potential, ±3 kJ/mol)

substituent: molecule | product | bond dissociation enthalpy (kJ/mol)
- methylsulfonyl: CS(=O)(=O)COC(=O)C(N)Cc1ccccc1 | CS(=O)(=O)[CH]OC(=O)C(N)Cc1ccccc1 + [H] | 421
- trifluoromethyl: NC(Cc1ccccc1)C(=O)OCC(F)(F)F | NC(Cc1ccccc1)C(=O)O[CH]C(F)(F)F + [H] | 418
- isopropyl: CC(C)COC(=O)C(N)Cc1ccccc1 | CC(C)[CH]OC(=O)C(N)Cc1ccccc1 + [H] | 414
- nitro: NC(Cc1ccccc1)C(=O)OC[N+](=O)[O-] | NC(Cc1ccccc1)C(=O)O[CH][N+](=O)[O-] + [H] | 419
- acetoxy: CC(=O)OCOC(=O)C(N)Cc1ccccc1 | CC(=O)O[CH]OC(=O)C(N)Cc1ccccc1 + [H] | 417
- methyl: CCOC(=O)C(N)Cc1ccccc1 | C[CH]OC(=O)C(N)Cc1ccccc1 + [H] | 410
- amino: NCOC(=O)C(N)Cc1ccccc1 | N[CH]OC(=O)C(N)Cc1ccccc1 + [H] | 408
- mercapto: NC(Cc1ccccc1)C(=O)OCS | NC(Cc1ccccc1)C(=O)O[CH]S + [H] | 404
- hydroxy: NC(Cc1ccccc1)C(=O)OCO | NC(Cc1ccccc1)C(=O)O[CH]O + [H] | 413
- cyclopropyl: NC(Cc1ccccc1)C(=O)OCC1CC1 | NC(Cc1ccccc1)C(=O)O[CH]C1CC1 + [H] | 402
- methylthio: CSCOC(=O)C(N)Cc1ccccc1 | CS[CH]OC(=O)C(N)Cc1ccccc1 + [H] | 393
- acetyl: CC(=O)COC(=O)C(N)Cc1ccccc1 | CC(=O)[CH]OC(=O)C(N)Cc1ccccc1 + [H] | 374
- formyl: NC(Cc1ccccc1)C(=O)OCC=O | NC(Cc1ccccc1)C(=O)O[CH]C=O + [H] | 378
- fluoro: NC(Cc1ccccc1)C(=O)OCF | NC(Cc1ccccc1)C(=O)O[CH]F + [H] | 426
- bromo: NC(Cc1ccccc1)C(=O)OCBr | NC(Cc1ccccc1)C(=O)O[CH]Br + [H] | 416
- hydroxymethyl: NC(Cc1ccccc1)C(=O)OCCO | NC(Cc1ccccc1)C(=O)O[CH]CO + [H] | 413
- H: COC(=O)C(N)Cc1ccccc1 | [CH2]OC(=O)C(N)Cc1ccccc1 + [H] | 419
- aminomethyl: NCCOC(=O)C(N)Cc1ccccc1 | NC[CH]OC(=O)C(N)Cc1ccccc1 + [H] | 412
- methoxycarbonyl: COC(=O)COC(=O)C(N)Cc1ccccc1 | COC(=O)[CH]OC(=O)C(N)Cc1ccccc1 + [H] | 399
- vinyl: C=CCOC(=O)C(N)Cc1ccccc1 | C=C[CH]OC(=O)C(N)Cc1ccccc1 + [H] | 348